**Calculated bonds broken and formed (gas phase, 298.15 K, bond dissociation enthalpies in kJ/mol, ±2 kJ/mol)**

CC#CC(C)CC=O + BrBr → CC#CC(Br)CC=O + CBr: ΔH -13 kJ/mol
  broken: C-C in CC#CC(C)CC=O 327, Br-Br in BrBr 192
  formed: C-Br in CC#CC(Br)CC=O 238, C-Br in CBr 294

O=CCC(=O)OCCO + CCl → CCC(=O)OCCO + O=CCl: ΔH -28 kJ/mol
  broken: C-C in O=CCC(=O)OCCO 332, C-Cl in CCl 350
  formed: C-C in CCC(=O)OCCO 363, C-Cl in O=CCl 347

CS(=O)(=O)COC(=O)NCBr + C → CNC(=O)OCS(C)(=O)=O + CBr: ΔH 21 kJ/mol
  broken: N-C in CS(=O)(=O)COC(=O)NCBr 410, C-H in C 438
  formed: N-C in CNC(=O)OCS(C)(=O)=O 406, C-H in CBr 421

CC(=O)OCC(C)(C)C=O + O → CC(=O)OCC(C)(C)C(=O)O + [H][H]: ΔH -19 kJ/mol
  broken: C-H in CC(=O)OCC(C)(C)C=O 373, O-H in O 496
  formed: C-O in CC(=O)OCC(C)(C)C(=O)O 453, H-H in [H][H] 435